Geometry and vibrations (computed, gas phase, Å, at the energy minimum):

CN(C)C1C=COC=C1, C7H11NO

Frequencies (harmonic, cm-1): 68, 88, 208, 246, 260, 278, 363, 386, 429, 497, 534, 643, 661, 757, 782, 875, 908, 944, 949, 955, 1014, 1028, 1062, 1074, 1120, 1130, 1190, 1218, 1236, 1300, 1303, 1351, 1385, 1406, 1439, 1448, 1467, 1490, 1503, 1510, 1523, 1674, 1731, 2949, 2962, 3017, 3070, 3081, 3117, 3129, 3193, 3202, 3228, 3236
Zero-point energy: 452 kJ/mol
Entropy at 298.15 K (vibrations below 60 cm^-1 counted as 60): 380.0 J/(mol K)
Rotational constants (GHz): 3.271, 1.230, 1.125

20
C7H11NO
H -0.5956 -0.2462 -2.0683
H 1.8101 -2.0333 -0.9024
C -0.2692 -0.7881 0.0896
H 1.7845 -0.4822 -1.7704
C -1.9596 0.7611 -0.8896
H 1.1748 1.5596 -0.4876
O -2.5424 1.0529 0.3100
H 0.7318 1.3788 1.2196
H -2.5987 0.6110 2.2816
C 1.3730 0.9899 0.4312
H 2.4105 1.1526 0.7188
C -0.9477 -0.0886 -1.0586
C 1.9765 -0.9617 -0.7988
H -0.2660 -1.8675 -0.0880
C -1.0357 -0.4929 1.3412
H -0.7306 -0.9741 2.2590
H 3.0252 -0.8008 -0.5525
C -2.0501 0.3686 1.3857
H -2.4407 1.2976 -1.6923
N 1.1500 -0.4368 0.2717

COC1C=COC=C1, C6H8O2

Frequencies (harmonic, cm-1): 79, 90, 197, 288, 308, 435, 497, 509, 641, 692, 772, 791, 905, 923, 954, 958, 963, 1015, 1048, 1114, 1132, 1184, 1219, 1235, 1307, 1358, 1380, 1415, 1448, 1470, 1497, 1523, 1671, 1727, 3014, 3066, 3074, 3142, 3201, 3202, 3231, 3234
Zero-point energy: 346 kJ/mol
Entropy at 298.15 K (vibrations below 60 cm^-1 counted as 60): 355.2 J/(mol K)
Rotational constants (GHz): 3.658, 1.817, 1.609

16
C6H8O2
H -0.3720 2.3063 0.4214
C -1.1636 -1.1632 -0.9082
C -0.5626 1.2991 0.0808
C 1.9552 -0.1459 0.4172
H 1.9409 0.6613 -0.3186
C -0.9394 1.1202 -1.1850
H 2.9327 -0.1835 0.8886
O -1.2248 -0.0893 -1.7463
H -0.8733 0.3262 1.9600
C -0.8007 -1.1065 0.3729
H -0.8014 -2.0224 0.9458
O 1.0233 0.0774 1.4570
C -0.3410 0.1592 1.0236
H 1.7673 -1.0911 -0.0972
H -1.0752 1.9184 -1.8974
H -1.4654 -2.0663 -1.4147

CS(=O)(=O)C1C=COC=C1, C6H8O3S

Frequencies (harmonic, cm-1): 62, 65, 164, 184, 216, 285, 306, 372, 394, 483, 490, 529, 597, 651, 699, 767, 789, 870, 908, 945, 954, 959, 968, 978, 1022, 1047, 1116, 1161, 1237, 1265, 1300, 1335, 1345, 1369, 1397, 1442, 1456, 1465, 1672, 1734, 3029, 3066, 3172, 3180, 3218, 3219, 3241, 3243
Zero-point energy: 361 kJ/mol
Entropy at 298.15 K (vibrations below 60 cm^-1 counted as 60): 401.9 J/(mol K)
Rotational constants (GHz): 2.371, 0.902, 0.813

18
C6H8O3S
C -0.9639 -1.1210 0.4628
O 1.1401 -2.1347 -0.0591
C 1.7646 -1.0711 0.5276
H 1.7340 0.7724 1.4946
H -2.0387 -1.2154 0.4592
H -0.6561 0.3153 -1.9984
H -0.4818 2.0794 -2.2253
O -2.2586 1.5708 -0.0735
C -0.1952 1.2229 -1.6199
C 1.1449 -0.0097 1.0413
H -0.6361 -3.0349 -0.4124
C -0.2251 -2.1200 -0.0175
H -0.7589 0.4204 1.9544
O -0.1238 2.7020 0.5199
H 0.8859 1.1331 -1.5710
C -0.3405 0.1311 0.9849
H 2.8341 -1.2055 0.5379
S -0.8249 1.5651 -0.0054